**Bond dissociation enthalpies of CSc1ccc(C)[nH]1, calculated (gas phase, 298.15 K, from a machine-learned potential, ±0.5 kcal/mol)**

| bond | radicals formed | bond dissociation enthalpy (kcal/mol) |
| --- | --- | --- |
| C-S | methyl radical ([CH3]) + Cc1ccc([S])[nH]1 | 54.4 |
| N-H | CSC1=CC=C(C)[N]1 + hydrogen atom ([H]) | 82.6 |
| C-H | [CH2]c1ccc(SC)[nH]1 + hydrogen atom ([H]) | 84.8 |
| C-S | C[S] + Cc1cc[c][nH]1 | 92.1 |
| C-H | [CH2]Sc1ccc(C)[nH]1 + hydrogen atom ([H]) | 92.6 |
| C-C | CSc1cc[c][nH]1 + methyl radical ([CH3]) | 108.5 |
| C-H | CSc1c[c]c(C)[nH]1 + hydrogen atom ([H]) | 119.1 |
| C-H | CSc1[c]cc(C)[nH]1 + hydrogen atom ([H]) | 119.5 |